**Reaction thermochemistry, calculated (gas phase, 298.15 K, ±3 kJ/mol)**

reaction	heat of reaction (kJ/mol)	ΔG (kJ/mol)
ClCCCOCC=CC1CO1 -> C=CCOCC=CC1CO1 + hydrogen chloride, Cl	68	22
C=CCOCCC(Br)C1CO1 -> C=CCOCC=CC1CO1 + hydrogen bromide, Br	78	30
NC(C=O)C(=O)O + benzyl alcohol, OCc1ccccc1 -> NC(C=O)C(=O)OCc1ccccc1 + water, O	-13	-5
CC(N)C=O + O=COCc1ccccc1 -> NC(C=O)C(=O)OCc1ccccc1 + methane, C	-33	-21
O=CCCC(Br)c1cccc(F)c1 -> O=CCC=Cc1cccc(F)c1 + hydrogen bromide, Br	67	18
O=CCC(Br)Cc1cccc(F)c1 -> O=CCC=Cc1cccc(F)c1 + hydrogen bromide, Br	65	15
CN(C)C1C(=O)NC(=O)C1(Cl)P(C)C + hydrogen chloride, Cl -> CN(C)C1C(=O)NC(=O)C1P(C)C + chlorine, ClCl	103	99
CN(CCl)C1C(=O)NC(=O)C1P(C)C + hydrogen chloride, Cl -> CN(C)C1C(=O)NC(=O)C1P(C)C + chlorine, ClCl	130	128
ammonia, N + Nc1csc(C(=O)O)n1 -> NC(=O)c1nc(N)cs1 + water, O	-19	-21
NC(=O)c1nc(N)c([N+](=O)[O-])s1 + water, O -> NC(=O)c1nc(N)cs1 + nitric acid, O[N+](=O)[O-]	126	119
CCCc1ccc([N+](=O)[O-])c([N+](=O)[O-])c1 + water, O -> CCCc1ccc([N+](=O)[O-])cc1 + nitric acid, O[N+](=O)[O-]	81	75
CCCc1ccc([N+](=O)[O-])c(Cl)c1 + hydrogen chloride, Cl -> CCCc1ccc([N+](=O)[O-])cc1 + chlorine, ClCl	93	91
O=C(NC(O)Br)c1cccc(Cl)c1 + hydrogen chloride, Cl -> O=C(NC(O)Br)c1ccccc1 + chlorine, ClCl	119	116
O=C(NC(O)Cl)c1ccccc1 + hydrogen bromide, Br -> O=C(NC(O)Br)c1ccccc1 + hydrogen chloride, Cl	-7	-6
O=C(F)CS(=O)CCl + hydrogen chloride, Cl -> CS(=O)CC(=O)F + chlorine, ClCl	102	99
CC(=O)F + dimethyl sulfoxide, CS(C)=O -> CS(=O)CC(=O)F + methane, C	10	19